Computed geometry (isolated molecules, Å, at the energy minimum)

16
C4H9NOS
N 0.6196 1.1029 -0.7972
C -0.5344 1.4872 -0.4235
H 2.5071 -1.3086 0.5356
H 0.0989 -0.6018 -1.9363
C 0.7815 -0.3086 -1.1380
C -1.7920 0.6802 -0.2875
H -2.6320 1.2539 -0.6778
O 0.5251 -1.1697 -0.0547
H 1.2723 -1.7922 1.7182
H 1.5538 -0.0677 1.3791
S -2.1859 0.4118 1.4668
H -1.7453 -0.2770 -0.7951
H -1.1703 -0.4300 1.6854
H 1.8082 -0.4447 -1.4828
C 1.5237 -1.0695 0.9473
H -0.6304 2.5336 -0.1395
SMILES: COC/N=C\CS